Calculated heats of reaction (isolated molecules, 298.15 K, from a machine-learned potential, ±0.8 kcal/mol)

| reaction | type | ΔH (kcal/mol) |
| --- | --- | --- |
| CC(C)c1ccc2nc(S(C)(=O)=O)[nH]c2c1 + ClCl = CC(C)c1cc2[nH]c(S(C)(=O)=O)nc2cc1Cl + Cl | chlorination of the aromatic ring | -28.2 |
| CC(C)c1ccc2nc(S(C)(=O)=O)[nH]c2c1 + O[N+](=O)[O-] = CC(C)c1ccc2nc(S(C)(=O)=O)[nH]c2c1[N+](=O)[O-] + O | nitration of the aromatic ring with nitric acid | -27.3 |
| CC(C)c1ccc2nc(S(C)(=O)=O)[nH]c2c1 + C = CCC + Cc1ccc2nc(S(C)(=O)=O)[nH]c2c1 | exchange of groups with methane | 3.8 |
| CC(C)c1ccc2nc(S(C)(=O)=O)[nH]c2c1 + O[N+](=O)[O-] = CC(C)c1cc([N+](=O)[O-])c2nc(S(C)(=O)=O)[nH]c2c1 + O | nitration of the aromatic ring with nitric acid | -25.5 |
| CC(C)c1ccc2nc[nH]c2c1 + ClCl = CC(CCl)c1ccc2nc[nH]c2c1 + Cl | chlorination of a saturated carbon | -29.0 |
| CC(C)c1ccc2nc[nH]c2c1 + O[N+](=O)[O-] = CC(C)c1cc([N+](=O)[O-])c2nc[nH]c2c1 + O | nitration of the aromatic ring with nitric acid | -26.3 |
| CC(C)c1ccc2nc[nH]c2c1 + O[N+](=O)[O-] = CC(C)c1ccc2nc[nH]c2c1[N+](=O)[O-] + O | nitration of the aromatic ring with nitric acid | -29.6 |
| CC(C)c1ccc2nc[nH]c2c1 + C = CC + CCc1ccc2nc[nH]c2c1 | exchange of groups with methane | 3.9 |
| CC(C)c1nc2ccc(C#N)cc2[nH]1 + ClCl = CC(C)c1nc2ccc(C#N)c(Cl)c2[nH]1 + Cl | chlorination of the aromatic ring | -28.1 |
| CC(C)c1nc2ccc(C#N)cc2[nH]1 + ClCl = CC(C)c1nc2c(Cl)cc(C#N)cc2[nH]1 + Cl | chlorination of the aromatic ring | -27.4 |
| CC(C)c1nc2ccc(C#N)cc2[nH]1 + O[N+](=O)[O-] = CC(C)c1nc2c([N+](=O)[O-])cc(C#N)cc2[nH]1 + O | nitration of the aromatic ring with nitric acid | -23.9 |
| CC(C)c1nc2ccc(C#N)cc2[nH]1 + O[N+](=O)[O-] = CC(C)c1nc2cc([N+](=O)[O-])c(C#N)cc2[nH]1 + O | nitration of the aromatic ring with nitric acid | -24.3 |
| CC(C)c1nc2ccc(C(=O)O)cc2[nH]1 + ClCl = CC(C)c1nc2cc(Cl)c(C(=O)O)cc2[nH]1 + Cl | chlorination of the aromatic ring | -22.7 |
| CC(C)c1nc2ccc(C(=O)O)cc2[nH]1 + ClCl = CC(C)c1nc2c(Cl)cc(C(=O)O)cc2[nH]1 + Cl | chlorination of the aromatic ring | -28.0 |
| CC(C)c1nc2ccc(C(=O)O)cc2[nH]1 + ClCl = CC(C)(Cl)c1nc2ccc(C(=O)O)cc2[nH]1 + Cl | chlorination of a saturated carbon | -32.2 |
| CC(C)c1nc2ccc(C(=O)O)cc2[nH]1 + O[N+](=O)[O-] = CC(C)c1nc2c([N+](=O)[O-])cc(C(=O)O)cc2[nH]1 + O | nitration of the aromatic ring with nitric acid | -25.3 |
| CC(C)c1nc2ccc(C(N)=O)cc2[nH]1 + ClCl = CC(C)(Cl)c1nc2ccc(C(N)=O)cc2[nH]1 + Cl | chlorination of a saturated carbon | -32.2 |
| CC(C)c1nc2ccc(C(N)=O)cc2[nH]1 + O[N+](=O)[O-] = CC(C)c1nc2cc([N+](=O)[O-])c(C(N)=O)cc2[nH]1 + O | nitration of the aromatic ring with nitric acid | -24.5 |
| CC(C)c1nc2ccc(C(N)=O)cc2[nH]1 + O[N+](=O)[O-] = CC(C)c1nc2ccc(C(N)=O)c([N+](=O)[O-])c2[nH]1 + O | nitration of the aromatic ring with nitric acid | -26.6 |
| CC(C)c1nc2ccc(C(N)=O)cc2[nH]1 + C = CCC + Cc1nc2ccc(C(N)=O)cc2[nH]1 | exchange of groups with methane | 3.8 |
| CC(C)c1nc2ccc(CN)cc2[nH]1 + ClCl = CC(C)c1nc2ccc(CN)c(Cl)c2[nH]1 + Cl | chlorination of the aromatic ring | -30.7 |
| CC(C)c1nc2ccc(CN)cc2[nH]1 + ClCl = CC(CCl)c1nc2ccc(CN)cc2[nH]1 + Cl | chlorination of a saturated carbon | -29.3 |
| CC(C)c1nc2ccc(CN)cc2[nH]1 + O[N+](=O)[O-] = CC(C)c1nc2ccc(CN)c([N+](=O)[O-])c2[nH]1 + O | nitration of the aromatic ring with nitric acid | -32.0 |
| CC(C)c1nc2ccc(CN)cc2[nH]1 + ClCl = CC(C)c1nc2ccc(C(N)Cl)cc2[nH]1 + Cl | chlorination of a saturated carbon | -34.2 |
| CC(C)c1nc2ccc(CO)cc2[nH]1 + C = CCC + Cc1nc2ccc(CO)cc2[nH]1 | exchange of groups with methane | 3.6 |
| CC(C)c1nc2ccc(CO)cc2[nH]1 + ClCl = CC(C)c1nc2ccc(C(O)Cl)cc2[nH]1 + Cl | chlorination of a saturated carbon | -33.6 |
| CC(C)c1nc2ccc(CO)cc2[nH]1 + ClCl = CC(CCl)c1nc2ccc(CO)cc2[nH]1 + Cl | chlorination of a saturated carbon | -29.4 |
| CC(C)c1nc2ccc(CO)cc2[nH]1 + C = CO + Cc1ccc2nc(C(C)C)[nH]c2c1 | exchange of groups with methane | 5.0 |
| CC(C)c1nc2ccc(Cl)cc2[nH]1 + O[N+](=O)[O-] = CC(C)c1nc2ccc(Cl)c([N+](=O)[O-])c2[nH]1 + O | nitration of the aromatic ring with nitric acid | -26.0 |
| CC(C)c1nc2ccc(Cl)cc2[nH]1 + ClCl = CC(C)c1nc2ccc(Cl)c(Cl)c2[nH]1 + Cl | chlorination of the aromatic ring | -28.2 |
| CC(C)c1nc2ccc(Cl)cc2[nH]1 + ClCl = CC(C)c1nc2c(Cl)cc(Cl)cc2[nH]1 + Cl | chlorination of the aromatic ring | -27.9 |
| CC(C)c1nc2ccc(Cl)cc2[nH]1 + ClCl = CC(C)(Cl)c1nc2ccc(Cl)cc2[nH]1 + Cl | chlorination of a saturated carbon | -32.3 |
| CC(C)c1nc2ccc(F)cc2[nH]1 + C = CCC + Cc1nc2ccc(F)cc2[nH]1 | exchange of groups with methane | 3.7 |
| CC(C)c1nc2ccc(F)cc2[nH]1 + O[N+](=O)[O-] = CC(C)c1nc2cc([N+](=O)[O-])c(F)cc2[nH]1 + O | nitration of the aromatic ring with nitric acid | -24.0 |
| CC(C)c1nc2ccc(F)cc2[nH]1 + ClCl = CC(C)(Cl)c1nc2ccc(F)cc2[nH]1 + Cl | chlorination of a saturated carbon | -32.4 |
| CC(C)c1nc2ccc(F)cc2[nH]1 + ClCl = CC(C)c1nc2ccc(F)c(Cl)c2[nH]1 + Cl | chlorination of the aromatic ring | -27.4 |
| CC(C)c1nc2ccc(N(C)C)cc2[nH]1 + O[N+](=O)[O-] = CC(C)c1nc2cc([N+](=O)[O-])c(N(C)C)cc2[nH]1 + O | nitration of the aromatic ring with nitric acid | -25.8 |
| CC(C)c1nc2ccc(N(C)C)cc2[nH]1 + ClCl = CC(C)c1nc2c(Cl)cc(N(C)C)cc2[nH]1 + Cl | chlorination of the aromatic ring | -28.9 |
| CC(C)c1nc2ccc(N(C)C)cc2[nH]1 + O[N+](=O)[O-] = CC(C)c1nc2ccc(N(C)C)c([N+](=O)[O-])c2[nH]1 + O | nitration of the aromatic ring with nitric acid | -29.3 |
| CC(C)c1nc2ccc(N(C)C)cc2[nH]1 + ClCl = CC(C)c1nc2ccc(N(C)CCl)cc2[nH]1 + Cl | chlorination of a saturated carbon | -34.2 |
| CC(C)c1nc2ccc(N)cc2[nH]1 + ClCl = CC(C)(Cl)c1nc2ccc(N)cc2[nH]1 + Cl | chlorination of a saturated carbon | -32.7 |
| CC(C)c1nc2ccc(N)cc2[nH]1 + O[N+](=O)[O-] = CC(C)c1nc2cc([N+](=O)[O-])c(N)cc2[nH]1 + O | nitration of the aromatic ring with nitric acid | -32.0 |
| CC(C)c1nc2ccc(N)cc2[nH]1 + O[N+](=O)[O-] = CC(C)c1nc2c([N+](=O)[O-])cc(N)cc2[nH]1 + O | nitration of the aromatic ring with nitric acid | -26.9 |
| CC(C)c1nc2ccc(N)cc2[nH]1 + ClCl = CC(CCl)c1nc2ccc(N)cc2[nH]1 + Cl | chlorination of a saturated carbon | -29.5 |
| CC(C)c1nc2ccc(O)cc2[nH]1 + O[N+](=O)[O-] = CC(C)c1nc2ccc(O)c([N+](=O)[O-])c2[nH]1 + O | nitration of the aromatic ring with nitric acid | -37.4 |
| CC(C)c1nc2ccc(O)cc2[nH]1 + C = CCC + Cc1nc2ccc(O)cc2[nH]1 | exchange of groups with methane | 3.7 |
| CC(C)c1nc2ccc(O)cc2[nH]1 + ClCl = CC(C)c1nc2ccc(O)c(Cl)c2[nH]1 + Cl | chlorination of the aromatic ring | -30.5 |
| CC(C)c1nc2ccc(O)cc2[nH]1 + ClCl = CC(C)c1nc2cc(Cl)c(O)cc2[nH]1 + Cl | chlorination of the aromatic ring | -30.5 |